Bond dissociation enthalpy by substituent (computed, gas phase, 298.15 K, from a machine-learned potential, ±3 kJ/mol)

substituent	molecule	product	bond dissociation enthalpy (kJ/mol)
cyclopropyl	O=CCNc1cccc(C2CC2)c1	[NH]CC=O + [c]1cccc(C2CC2)c1	423
methylthio	CSc1cccc(NCC=O)c1	CSc1c[c]ccc1 + [NH]CC=O	425
acetoxy	CC(=O)Oc1cccc(NCC=O)c1	CC(=O)Oc1c[c]ccc1 + [NH]CC=O	425
methoxy	COc1cccc(NCC=O)c1	COc1c[c]ccc1 + [NH]CC=O	425
hydroxy	O=CCNc1cccc(O)c1	[NH]CC=O + Oc1c[c]ccc1	426
fluoro	O=CCNc1cccc(F)c1	[NH]CC=O + Fc1c[c]ccc1	427
trifluoromethyl	O=CCNc1cccc(C(F)(F)F)c1	[NH]CC=O + FC(F)(F)c1c[c]ccc1	429
nitro	O=CCNc1cccc([N+](=O)[O-])c1	[NH]CC=O + O=[N+]([O-])c1c[c]ccc1	431

substituent	molecule	product	bond dissociation enthalpy (kJ/mol)
carboxy	CC(=O)NCC(=O)c1cccc(C(=O)O)c1	CC(=O)N[CH]C(=O)c1cccc(C(=O)O)c1 + [H]	336
fluoro	CC(=O)NCC(=O)c1cccc(F)c1	CC(=O)N[CH]C(=O)c1cccc(F)c1 + [H]	338
ethynyl	C#Cc1cccc(C(=O)CNC(C)=O)c1	C#Cc1cccc(C(=O)[CH]NC(C)=O)c1 + [H]	338
H	CC(=O)NCC(=O)c1ccccc1	CC(=O)N[CH]C(=O)c1ccccc1 + [H]	339
dimethylamino	CC(=O)NCC(=O)c1cccc(N(C)C)c1	CC(=O)N[CH]C(=O)c1cccc(N(C)C)c1 + [H]	339
aminomethyl	CC(=O)NCC(=O)c1cccc(CN)c1	CC(=O)N[CH]C(=O)c1cccc(CN)c1 + [H]	340
isopropyl	CC(=O)NCC(=O)c1cccc(C(C)C)c1	CC(=O)N[CH]C(=O)c1cccc(C(C)C)c1 + [H]	340
methyl	CC(=O)NCC(=O)c1cccc(C)c1	CC(=O)N[CH]C(=O)c1cccc(C)c1 + [H]	340

substituent	molecule	product	bond dissociation enthalpy (kJ/mol)
phenyl	CC(=O)Oc1cc(-c2ccccc2)n[nH]1	CC(=O)Oc1[c]c(-c2ccccc2)n[nH]1 + [H]	506
vinyl	C=Cc1cc(OC(C)=O)[nH]n1	C=Cc1[c]c(OC(C)=O)[nH]n1 + [H]	507
amino	CC(=O)Oc1cc(N)n[nH]1	CC(=O)Oc1[c]c(N)n[nH]1 + [H]	509
mercapto	CC(=O)Oc1cc(S)n[nH]1	CC(=O)Oc1[c]c(S)n[nH]1 + [H]	511
trifluoromethyl	CC(=O)Oc1cc(C(F)(F)F)n[nH]1	CC(=O)Oc1[c]c(C(F)(F)F)n[nH]1 + [H]	514
methoxycarbonyl	COC(=O)c1cc(OC(C)=O)[nH]n1	COC(=O)c1[c]c(OC(C)=O)[nH]n1 + [H]	515
cyano	CC(=O)Oc1cc(C#N)n[nH]1	CC(=O)Oc1[c]c(C#N)n[nH]1 + [H]	515
carboxy	CC(=O)Oc1cc(C(=O)O)n[nH]1	CC(=O)Oc1[c]c(C(=O)O)n[nH]1 + [H]	517